# Computed conformers (gas phase, atoms numbered as in the SMILES, hydrogens last, machine-learned potential, ±0.1 kcal/mol)

## O=C(O)[C@H]1CCC[C@@H](C(F)(F)F)N1

| conformer | shape | energy above the lowest (kcal/mol) |
| --- | --- | --- |
| 1 | O1-C2-O3-H14 -1°; O1-C2-C4-C5 -143°; C7-C8-C9-F10 -64°; C2 on C4 equatorial; C9 on C8 equatorial | 0.00 |
| 2 | O1-C2-O3-H14 -1°; O1-C2-C4-C5 16°; C7-C8-C9-F10 177°; C2 on C4 equatorial; C9 on C8 equatorial | 0.28 |
| 3 | O1-C2-O3-H14 179°; O1-C2-C4-C5 83°; C7-C8-C9-F10 56°; C2 on C4 equatorial; C9 on C8 equatorial; hydrogen bond O3-H···N13 2.02 Å | 0.54 |
| 4 | O1-C2-O3-H14 1°; O1-C2-C4-C5 88°; C7-C8-C9-F10 -173°; C2 on C4 equatorial; C9 on C8 equatorial | 1.61 |
| 5 | O1-C2-O3-H14 -180°; O1-C2-C4-C5 66°; C7-C8-C9-F10 60°; hydrogen bond O3-H···N13 1.90 Å | 4.48 |

## CO/N=C/C=C/c1cccs1

| conformer | shape | energy above the lowest (kcal/mol) |
| --- | --- | --- |
| 1 | C1-O2-N3-C4 180°; N3-C4-C5-C6 -180°; C5-C6-C7-C8 179° | 0.00 |
| 2 | C1-O2-N3-C4 180°; N3-C4-C5-C6 180°; C5-C6-C7-C8 0° | 0.99 |
| 3 | C1-O2-N3-C4 180°; N3-C4-C5-C6 1°; C5-C6-C7-C8 179° | 2.98 |
| 4 | C1-O2-N3-C4 180°; N3-C4-C5-C6 0°; C5-C6-C7-C8 0° | 4.16 |